Conformers, computed (gas phase, atoms numbered as in the SMILES, hydrogens last, ±0.004 eV):

C=C[C@H]1CC[C@](C(=O)O)(N(C)C)NC1:

| conformer | shape | relative energy (eV) |
| --- | --- | --- |
| 1 | C1-C2-C3-C4 -120°; C5-C6-C7-O8 -38°; C6-C7-O9-H23 -4°; C5-C6-N10-C11 175°; C2 on C3 equatorial; C7 on C6 axial; N10 on C6 equatorial; hydrogen bond O9-H···N13 1.93 Å | 0.000 |
| 2 | C1-C2-C3-C4 108°; C5-C6-C7-O8 148°; C6-C7-O9-H23 -176°; C5-C6-N10-C11 53°; C2 on C3 axial; C7 on C6 equatorial; N10 on C6 axial | 0.085 |
| 3 | C1-C2-C3-C4 122°; C5-C6-C7-O8 98°; C6-C7-O9-H23 -12°; C5-C6-N10-C11 -55°; hydrogen bond O9-H···N10 1.96 Å; hydrogen bond N13-H···O8 2.21 Å | 0.111 |
| 4 | C1-C2-C3-C4 -117°; C5-C6-C7-O8 149°; C6-C7-O9-H23 -176°; C5-C6-N10-C11 53°; C2 on C3 axial; C7 on C6 equatorial; N10 on C6 axial | 0.113 |
| 5 | C1-C2-C3-C4 121°; C5-C6-C7-O8 93°; C6-C7-O9-H23 -12°; C5-C6-N10-C11 -47°; C2 on C3 equatorial; C7 on C6 axial; N10 on C6 equatorial; hydrogen bond O9-H···N10 1.92 Å | 0.135 |

CC#CCC(=O)O[C@H](C)CS:

| conformer | shape | relative energy (eV) |
| --- | --- | --- |
| 1 | C3-C4-C5-O6 -131°; C4-C5-O7-C8 -174°; C5-O7-C8-C9 -88°; O7-C8-C10-S11 -63°; C8-C10-S11-H23 57° | 0.000 |
| 2 | C3-C4-C5-O6 -106°; C4-C5-O7-C8 -171°; C5-O7-C8-C9 -159°; O7-C8-C10-S11 59°; C8-C10-S11-H23 -62° | 0.007 |
| 3 | C3-C4-C5-O6 -118°; C4-C5-O7-C8 -179°; C5-O7-C8-C9 -159°; O7-C8-C10-S11 -172°; C8-C10-S11-H23 71° | 0.049 |
| 4 | C3-C4-C5-O6 -2°; C4-C5-O7-C8 179°; C5-O7-C8-C9 -158°; O7-C8-C10-S11 -173°; C8-C10-S11-H23 72° | 0.050 |
| 5 | C3-C4-C5-O6 148°; C4-C5-O7-C8 -179°; C5-O7-C8-C9 -79°; O7-C8-C10-S11 62°; C8-C10-S11-H23 -59° | 0.054 |